**Reaction thermochemistry (computed, gas phase, 298.15 K, ±0.03 eV)**

reaction	ΔH (eV)	ΔG (eV)
COC(=O)C1=CC2CCC1C2 + Cl -> COC(=O)C1C2CCC(C2)C1Cl	-0.746	-0.268
COC(=O)C1=CC2CCC1C2 + ClCl -> COC(=O)C1=CC2(Cl)CCC1C2 + Cl	-1.364	-1.340